# Reaction thermochemistry (calculated, gas phase, 298.15 K, ±3 kJ/mol)

reaction: type, heat of reaction (kJ/mol), Gibbs energy of reaction (kJ/mol)
COc1ccc(C(NOC(C)=O)C(=O)O)cc1 + ClCl (chlorine) -> COc1ccc(C(NOC(C)=O)C(=O)O)c(Cl)c1 + Cl (hydrogen chloride): chlorination of the aromatic ring, -129.2, -121.1
CC(=O)N1CCOC(C)C1 + ClCl (chlorine) -> CC(=O)N1CCOC(C)C1Cl + Cl (hydrogen chloride): chlorination of a saturated carbon, -133.3, -129.2